**Deprotonation enthalpies of CC(=O)CCCCCC#N (calculated, gas phase, 298.15 K, ±2 kJ/mol)**

| ion formed | atom | deprotonation enthalpy (kJ/mol) |
| --- | --- | --- |
| CC(=O)[CH-]CCCCC#N | C | 1478.9 |
| [CH2-]C(=O)CCCCCC#N | C | 1489.4 |
| CC(=O)CCCC[CH-]C#N | C | 1551.9 |